Tautomers, computed (gas phase, 298.15 K, machine-learned potential, ±0.2 kcal/mol)

tautomer A: tautomer B; ΔH (A to B) (kcal/mol); ΔG (A to B) (kcal/mol); B at equilibrium (%)
- NCNC(=O)OCBr: NCN=C(O)OCBr; 19.5; 20.2; <1
- CC1CC1=O: CC1C=C1O; 22.2; 22.0; <1
- CC1CC1=O: CC1=C(O)C1; 20.4; 19.7; <1